## Calculated electron affinities of radicals (isolated molecules, 298.15 K, ±2 kJ/mol)

{"radical": "CC(=O)c1nc([NH])cs1", "anion": "CC(=O)c1nc([NH-])cs1", "electron_affinity_kj_per_mol": 190.4}
{"radical": "[CH2]C(=O)c1nc(N)cs1", "anion": "[CH2-]C(=O)c1nc(N)cs1", "electron_affinity_kj_per_mol": 217.6}
{"radical": "[CH2]C(=O)c1nc(O)cs1", "anion": "[CH2-]C(=O)c1nc(O)cs1", "electron_affinity_kj_per_mol": 231.8}
{"radical": "[CH2]C(=O)c1nc(S)cs1", "anion": "[CH2-]C(=O)c1nc(S)cs1", "electron_affinity_kj_per_mol": 238.1}
{"radical": "CC(=O)c1nc([O])cs1", "anion": "CC(=O)c1nc([O-])cs1", "electron_affinity_kj_per_mol": 256.0}
{"radical": "CC(=O)c1nc([S])cs1", "anion": "CC(=O)c1nc([S-])cs1", "electron_affinity_kj_per_mol": 261.8}